**Conformers (calculated, isolated molecules, atoms numbered as in the SMILES, hydrogens last, ±0.004 eV)**

CN(C)[C@@H]1CC[C@@H](CO)N1:

conformer: shape | relative energy (eV)
1: C1-N2-C4-C5 -176°; C6-C7-C8-O9 174°; C7-C8-O9-H25 -45°; hydrogen bond O9-H···N10 2.26 Å | 0.000
2: C1-N2-C4-C5 50°; C6-C7-C8-O9 61°; C7-C8-O9-H25 48°; hydrogen bond O9-H···N10 2.25 Å | 0.027
3: C1-N2-C4-C5 -173°; C6-C7-C8-O9 61°; C7-C8-O9-H25 44°; hydrogen bond O9-H···N10 2.21 Å | 0.040
4: C1-N2-C4-C5 56°; C6-C7-C8-O9 62°; C7-C8-O9-H25 39°; hydrogen bond O9-H···N10 2.20 Å | 0.049
5: C1-N2-C4-C5 -175°; C6-C7-C8-O9 168°; C7-C8-O9-H25 -45°; hydrogen bond O9-H···N10 2.20 Å | 0.072

CN(C)[C@@H]1CC[C@@H](Cc2csnc2S(N)(=O)=O)C[C@@H]1S(N)(=O)=O:

1: C1-N2-C4-C5 -39°; C6-C7-C8-C9 -178°; C7-C8-C9-C10 43°; N12-C13-S14-N15 2°; C13-S14-N15-H39 -62°; N2 on C4 equatorial; C8 on C7 equatorial; S20 on C19 axial | 0.000
2: C1-N2-C4-C5 -48°; C6-C7-C8-C9 178°; C7-C8-C9-C10 57°; N12-C13-S14-N15 -1°; C13-S14-N15-H39 -63°; N2 on C4 equatorial; C8 on C7 equatorial; S20 on C19 axial; hydrogen bond N21-H···N2 2.28 Å | 0.082
3: C1-N2-C4-C5 -161°; C6-C7-C8-C9 -61°; C7-C8-C9-C10 -62°; N12-C13-S14-N15 0°; C13-S14-N15-H39 108°; N2 on C4 equatorial; C8 on C7 equatorial; S20 on C19 axial | 0.137
4: C1-N2-C4-C5 -174°; C6-C7-C8-C9 -66°; C7-C8-C9-C10 106°; N12-C13-S14-N15 18°; C13-S14-N15-H39 -62°; N2 on C4 equatorial; C8 on C7 equatorial; S20 on C19 axial; hydrogen bond N21-H···O17 2.12 Å | 0.158
5: C1-N2-C4-C5 -167°; C6-C7-C8-C9 -171°; C7-C8-C9-C10 10°; N12-C13-S14-N15 112°; C13-S14-N15-H39 133°; N2 on C4 equatorial; C8 on C7 equatorial; S20 on C19 axial | 0.193

CN(C)[C@@H]1CC[C@@H](Cc2csnc2S(N)(=O)=O)C[C@H]1S(N)(=O)=O:

1: C1-N2-C4-C5 45°; C6-C7-C8-C9 -176°; C7-C8-C9-C10 83°; N12-C13-S14-N15 -65°; C13-S14-N15-H39 -69°; N2 on C4 equatorial; C8 on C7 equatorial; S20 on C19 equatorial; hydrogen bond N15-H···O23 2.16 Å; hydrogen bond N21-H···N2 2.20 Å | 0.000
2: C1-N2-C4-C5 -78°; C6-C7-C8-C9 -56°; C7-C8-C9-C10 112°; N12-C13-S14-N15 23°; C13-S14-N15-H39 67°; N2 on C4 equatorial; C8 on C7 equatorial; S20 on C19 equatorial; hydrogen bond N21-H···N2 2.29 Å | 0.043
3: C1-N2-C4-C5 45°; C6-C7-C8-C9 -62°; C7-C8-C9-C10 -66°; N12-C13-S14-N15 -5°; C13-S14-N15-H39 63°; N2 on C4 equatorial; C8 on C7 equatorial; S20 on C19 equatorial; hydrogen bond N21-H···N2 2.08 Å | 0.080
4: C1-N2-C4-C5 78°; C6-C7-C8-C9 -180°; C7-C8-C9-C10 -110°; N12-C13-S14-N15 -23°; C13-S14-N15-H39 -67°; N2 on C4 equatorial; C8 on C7 equatorial; S20 on C19 equatorial | 0.246
5: C1-N2-C4-C5 -78°; C6-C7-C8-C9 -62°; C7-C8-C9-C10 -37°; N12-C13-S14-N15 111°; C13-S14-N15-H39 132°; N2 on C4 equatorial; C8 on C7 equatorial; S20 on C19 equatorial | 0.273

CN(C)[C@@H]1CC[C@H](Cc2csnc2S(N)(=O)=O)C[C@@H]1S(N)(=O)=O:

1: C1-N2-C4-C5 -91°; C6-C7-C8-C9 -171°; C7-C8-C9-C10 -84°; N12-C13-S14-N15 66°; C13-S14-N15-H39 -61°; N2 on C4 axial; C8 on C7 equatorial; S20 on C19 equatorial; hydrogen bond N21-H···N2 2.15 Å | 0.000
2: C1-N2-C4-C5 -84°; C6-C7-C8-C9 170°; C7-C8-C9-C10 91°; N12-C13-S14-N15 -1°; C13-S14-N15-H39 65°; N2 on C4 axial; C8 on C7 equatorial; S20 on C19 equatorial | 0.015
3: C1-N2-C4-C5 34°; C6-C7-C8-C9 166°; C7-C8-C9-C10 91°; N12-C13-S14-N15 -4°; C13-S14-N15-H39 63°; N2 on C4 axial; C8 on C7 equatorial; S20 on C19 equatorial; hydrogen bond N21-H···N2 2.10 Å | 0.020
4: C1-N2-C4-C5 -85°; C6-C7-C8-C9 171°; C7-C8-C9-C10 -12°; N12-C13-S14-N15 1°; C13-S14-N15-H39 -64°; N2 on C4 axial; C8 on C7 equatorial; S20 on C19 equatorial | 0.077

CN(C)[C@@H]1CC[C@H](Cc2csnc2S(N)(=O)=O)C[C@H]1S(N)(=O)=O:

1: C1-N2-C4-C5 -159°; C6-C7-C8-C9 63°; C7-C8-C9-C10 64°; N12-C13-S14-N15 4°; C13-S14-N15-H39 -63°; N2 on C4 axial; C8 on C7 equatorial; S20 on C19 axial | 0.000
2: C1-N2-C4-C5 72°; C6-C7-C8-C9 -171°; C7-C8-C9-C10 112°; N12-C13-S14-N15 31°; C13-S14-N15-H39 -60°; N2 on C4 axial; C8 on C7 equatorial; S20 on C19 axial; hydrogen bond N21-H···O16 2.02 Å | 0.009
3: C1-N2-C4-C5 -165°; C6-C7-C8-C9 68°; C7-C8-C9-C10 22°; N12-C13-S14-N15 2°; C13-S14-N15-H39 -65°; N2 on C4 axial; C8 on C7 equatorial; S20 on C19 axial | 0.027
4: C1-N2-C4-C5 -171°; C6-C7-C8-C9 -65°; C7-C8-C9-C10 81°; N12-C13-S14-N15 25°; C13-S14-N15-H39 67°; N2 on C4 axial; C8 on C7 equatorial; S20 on C19 axial | 0.041

CN(C)[C@@H]1CC[C@@H](Cl)SC1:

1: C1-N2-C4-C5 72°; N2 on C4 equatorial; Cl8 on C7 equatorial | 0.000
2: C1-N2-C4-C5 77° | 0.101
3: C1-N2-C4-C5 -159° | 0.118
4: C1-N2-C4-C5 -61° | 0.124
5: C1-N2-C4-C5 65° | 0.136